Computed conformers (isolated molecules, atoms numbered as in the SMILES, hydrogens last, ±0.1 kcal/mol)

C/N=C\CN(C)C

| conformer | shape | relative energy (kcal/mol) |
| --- | --- | --- |
| 1 | N2-C3-C4-N5 168°; C3-C4-N5-C6 -71° | 0.00 |
| 2 | N2-C3-C4-N5 -72°; C3-C4-N5-C6 173° | 1.12 |
| 3 | N2-C3-C4-N5 113°; C3-C4-N5-C6 63° | 2.39 |

C/N=C/CNC(C)=O

| conformer | shape | relative energy (kcal/mol) |
| --- | --- | --- |
| 1 | N2-C3-C4-N5 0°; C3-C4-N5-C6 -178°; C4-N5-C6-C7 180° | 0.00 |
| 2 | N2-C3-C4-N5 -123°; C3-C4-N5-C6 -87°; C4-N5-C6-C7 178° | 2.49 |
| 3 | N2-C3-C4-N5 123°; C3-C4-N5-C6 82°; C4-N5-C6-C7 -176° | 2.51 |

C/N=C\CNC(C)=O

| conformer | shape | relative energy (kcal/mol) |
| --- | --- | --- |
| 1 | N2-C3-C4-N5 169°; C3-C4-N5-C6 85°; C4-N5-C6-C7 -176° | 0.00 |
| 2 | N2-C3-C4-N5 122°; C3-C4-N5-C6 -81°; C4-N5-C6-C7 177° | 0.12 |
| 3 | N2-C3-C4-N5 65°; C3-C4-N5-C6 -123°; C4-N5-C6-C7 -180° | 0.14 |
| 4 | N2-C3-C4-N5 -175°; C3-C4-N5-C6 74°; C4-N5-C6-C7 9° | 2.45 |
| 5 | N2-C3-C4-N5 -170°; C3-C4-N5-C6 76°; C4-N5-C6-C7 6° | 2.51 |